Geometry, calculated (gas phase, Å, at the energy minimum)

CC(C)[C@H]1C[C@H](Cl)CN(C(=O)Nc2nnsn2)[C@H]1C, C11H18ClN5OS:

Rotational constants (GHz): 0.624, 0.177, 0.165

37
CC(C)[C@H]1C[C@H](Cl)CN(C(=O)Nc2nnsn2)[C@H]1C
C -3.767 -0.751 0.604
C -2.665 0.304 0.651
C -2.604 0.901 2.054
C -1.309 -0.286 0.234
C -1.333 -0.842 -1.190
C 0.010 -1.416 -1.613
Cl 0.334 -2.939 -0.712
C 1.155 -0.446 -1.368
N 1.109 0.064 -0.012
C 1.929 -0.371 0.975
O 1.660 -0.366 2.160
N 3.195 -0.861 0.562
C 4.096 -0.168 -0.204
N 5.419 -0.555 -0.106
N 6.165 0.157 -0.878
S 5.232 1.257 -1.685
N 3.812 0.817 -1.030
C -0.148 0.709 0.390
C -0.326 2.018 -0.371
H -3.510 -1.598 1.243
H -4.706 -0.332 0.966
H -3.944 -1.129 -0.402
H -2.927 1.099 -0.056
H -1.927 1.752 2.121
H -2.266 0.150 2.771
H -3.591 1.241 2.365
H -1.091 -1.115 0.916
H -1.591 -0.046 -1.896
H -2.090 -1.617 -1.291
H -0.004 -1.703 -2.662
H 1.071 0.385 -2.071
H 2.101 -0.940 -1.550
H 3.640 -1.376 1.308
H -0.022 0.931 1.445
H -1.167 2.577 0.034
H 0.571 2.626 -0.268
H -0.513 1.868 -1.434

CC(C)[C@H]1C[C@H](Cl)CN(C(=O)Nc2nnsn2)[C@@H]1C, C11H18ClN5OS:

Rotational constants (GHz): 0.494, 0.218, 0.180

37
CC(C)[C@H]1C[C@H](Cl)CN(C(=O)Nc2nnsn2)[C@@H]1C
C 2.484 -0.726 -0.595
C 1.442 0.320 -0.983
C 2.090 1.318 -1.939
C 0.862 0.980 0.285
C 0.209 2.343 0.038
C -1.068 2.165 -0.751
Cl -1.839 3.749 -1.058
C -2.046 1.299 0.014
N -1.421 0.011 0.311
C -2.317 -0.987 0.562
O -3.523 -0.850 0.547
N -1.778 -2.254 0.910
C -0.951 -3.005 0.111
N -0.843 -4.346 0.419
N -0.038 -4.940 -0.393
S 0.550 -3.846 -1.484
N -0.255 -2.558 -0.910
C -0.119 0.042 1.010
C -0.303 0.408 2.480
H 3.364 -0.238 -0.170
H 2.808 -1.293 -1.469
H 2.111 -1.440 0.139
H 0.626 -0.186 -1.504
H 1.373 2.013 -2.375
H 2.573 0.787 -2.759
H 2.858 1.903 -1.427
H 1.697 1.144 0.974
H -0.040 2.821 0.987
H 0.891 3.012 -0.482
H -0.872 1.733 -1.730
H -2.346 1.814 0.932
H -2.945 1.113 -0.564
H -2.486 -2.822 1.352
H 0.284 -0.965 0.958
H -0.702 1.413 2.604
H 0.654 0.359 2.998
H -0.986 -0.291 2.961

CC(C)[C@H]1C[C@@H](Cl)CN(C(=O)Nc2nnsn2)[C@H]1C, C11H18ClN5OS:

Rotational constants (GHz): 0.446, 0.205, 0.172

37
CC(C)[C@H]1C[C@@H](Cl)CN(C(=O)Nc2nnsn2)[C@H]1C
C 1.185 0.844 -3.423
C 0.254 1.325 -2.312
C -1.169 1.419 -2.856
C 0.327 0.408 -1.082
C 1.747 0.304 -0.517
C 1.772 -0.640 0.668
Cl 3.411 -0.704 1.385
C 0.796 -0.201 1.739
N -0.530 -0.114 1.146
C -1.667 -0.454 1.802
O -2.764 0.017 1.572
N -1.542 -1.413 2.841
C -0.993 -2.665 2.713
N -1.392 -3.609 3.638
N -0.800 -4.735 3.430
S 0.209 -4.596 2.130
N -0.116 -3.038 1.806
C -0.673 0.813 0.015
C -0.566 2.262 0.480
H 0.962 -0.192 -3.687
H 1.047 1.451 -4.318
H 2.234 0.905 -3.145
H 0.579 2.326 -2.011
H -1.542 0.425 -3.115
H -1.190 2.027 -3.760
H -1.864 1.862 -2.146
H 0.028 -0.596 -1.409
H 2.107 1.288 -0.201
H 2.437 -0.063 -1.274
H 1.531 -1.655 0.362
H 0.795 -0.897 2.568
H 1.100 0.778 2.121
H -2.379 -1.425 3.405
H -1.682 0.652 -0.354
H -0.810 2.945 -0.332
H 0.433 2.513 0.834
H -1.275 2.432 1.288

C=CO[C@H](Br)/C=C\c1ccc(F)cc1, C11H10BrFO:

Rotational constants (GHz): 0.885, 0.248, 0.245

24
C=CO[C@H](Br)/C=C\c1ccc(F)cc1
C 2.757 2.455 0.601
C 1.920 3.120 -0.190
O 1.016 2.602 -1.077
C 0.854 1.230 -1.109
Br 2.368 0.380 -2.102
C -0.405 0.932 -1.829
C -1.316 0.022 -1.463
C -1.243 -0.919 -0.336
C -0.062 -1.575 0.026
C -0.031 -2.446 1.109
C -1.196 -2.658 1.822
F -1.171 -3.494 2.871
C -2.391 -2.049 1.481
C -2.406 -1.188 0.394
H 2.851 1.381 0.610
H 3.396 3.028 1.253
H 1.869 4.197 -0.212
H 0.912 0.791 -0.116
H -0.587 1.563 -2.689
H -2.231 -0.016 -2.044
H 0.834 -1.434 -0.562
H 0.873 -2.962 1.393
H -3.281 -2.255 2.057
H -3.333 -0.707 0.111